Bonds broken and formed (computed, gas phase, 298.15 K, bond dissociation enthalpies in kJ/mol, machine-learned potential, ±2 kJ/mol):

CNc1cnc(C(C)(C)C)o1 + S → CNS + CC(C)(C)c1ncco1
Broken: N-C in CNc1cnc(C(C)(C)C)o1 455, S-H in S 380
Formed: N-S in CNS 268, C-H in CC(C)(C)c1ncco1 506
ΔH = 835 - 774 = 61 kJ/mol

CC=CCO + BrBr → CC=CBr + OCBr
Broken: C-C in CC=CCO 410, Br-Br in BrBr 192
Formed: C-Br in CC=CBr 339, C-Br in OCBr 287
ΔH = 602 - 626 = -24 kJ/mol

CC(C)(C)CNC(=O)OCS + ClCl → CC(C)(C)Cl + O=C(NCCl)OCS
Broken: C-C in CC(C)(C)CNC(=O)OCS 344, Cl-Cl in ClCl 242
Formed: C-Cl in CC(C)(C)Cl 357, C-Cl in O=C(NCCl)OCS 330
ΔH = 586 - 687 = -101 kJ/mol

O=C(CCF)OC(=O)CCc1ccccc1 + N → NCC(=O)OC(=O)CCF + Cc1ccccc1
Broken: C-C in O=C(CCF)OC(=O)CCc1ccccc1 309, N-H in N 449
Formed: C-N in NCC(=O)OC(=O)CCF 341, C-H in Cc1ccccc1 375
ΔH = 758 - 716 = 42 kJ/mol